Computed conformers (gas phase, atoms numbered as in the SMILES, hydrogens last, ±0.4 kJ/mol)

**O=C(c1ccccc1)c1ccoc1**

conformer  shape                                relative energy (kJ/mol)
1          O1-C2-C3-C4 31°; O1-C2-C9-C10 14°    0.00
2          O1-C2-C3-C4 150°; O1-C2-C9-C10 158°  3.46

**ClC[C@@H]1CC[C@@H](c2ccc(Cl)cc2)C1**

conformer  shape                                 relative energy (kJ/mol)
1          Cl1-C2-C3-C4 64°; C5-C6-C7-C8 59°     0.00
2          Cl1-C2-C3-C4 -62°; C5-C6-C7-C8 -114°  1.93
3          Cl1-C2-C3-C4 -179°; C5-C6-C7-C8 71°   2.68
4          Cl1-C2-C3-C4 61°; C5-C6-C7-C8 -166°   3.66
5          Cl1-C2-C3-C4 -63°; C5-C6-C7-C8 170°   4.94

**ClC[C@@H]1CC[C@H](c2ccc(Cl)cc2)C1**

conformer  shape                                 relative energy (kJ/mol)
1          Cl1-C2-C3-C4 56°; C5-C6-C7-C8 122°    0.00
2          Cl1-C2-C3-C4 -178°; C5-C6-C7-C8 119°  2.60
3          Cl1-C2-C3-C4 -65°; C5-C6-C7-C8 131°   3.46
4          Cl1-C2-C3-C4 -179°; C5-C6-C7-C8 131°  3.82
5          Cl1-C2-C3-C4 59°; C5-C6-C7-C8 125°    4.22

**C(=N\c1ccnc2ccncc12)/c1cccnc1**

conformer  shape                                 relative energy (kJ/mol)
1          C1-N2-C3-C4 51°; N2-C1-C13-C14 2°     0.00
2          C1-N2-C3-C4 52°; N2-C1-C13-C14 -177°  3.63

**C#C/C(=N/c1ccnnc1OC[C@@H]1CCSC1)c1nonc1NC**

conformer  shape                                                                                                   relative energy (kJ/mol)
1          C3-N4-C5-C6 122°; N9-C10-O11-C12 -4°; C10-O11-C12-C13 179°; O11-C12-C13-C14 176°; C2-C3-C18-N19 157°    0.00
2          C3-N4-C5-C6 -123°; N9-C10-O11-C12 0°; C10-O11-C12-C13 -176°; O11-C12-C13-C14 -63°; C2-C3-C18-N19 -151°  2.47
3          C3-N4-C5-C6 -71°; N9-C10-O11-C12 -7°; C10-O11-C12-C13 -178°; O11-C12-C13-C14 -65°; C2-C3-C18-N19 -63°   6.38
4          C3-N4-C5-C6 71°; N9-C10-O11-C12 8°; C10-O11-C12-C13 177°; O11-C12-C13-C14 61°; C2-C3-C18-N19 63°        7.31
5          C3-N4-C5-C6 -98°; N9-C10-O11-C12 1°; C10-O11-C12-C13 83°; O11-C12-C13-C14 180°; C2-C3-C18-N19 156°      10.10

**CC(=O)N/C=C/CCN**

conformer  shape                                                                                       relative energy (kJ/mol)
1          C1-C2-N4-C5 -178°; C2-N4-C5-C6 180°; C5-C6-C7-C8 112°; C6-C7-C8-N9 -64°; C7-C8-N9-H20 52°   0.00
2          C1-C2-N4-C5 178°; C2-N4-C5-C6 -180°; C5-C6-C7-C8 124°; C6-C7-C8-N9 63°; C7-C8-N9-H20 -173°  1.84
3          C1-C2-N4-C5 178°; C2-N4-C5-C6 180°; C5-C6-C7-C8 -116°; C6-C7-C8-N9 -177°; C7-C8-N9-H20 57°  2.59
4          C1-C2-N4-C5 -178°; C2-N4-C5-C6 179°; C5-C6-C7-C8 109°; C6-C7-C8-N9 60°; C7-C8-N9-H20 -72°   3.01
5          C1-C2-N4-C5 0°; C2-N4-C5-C6 -179°; C5-C6-C7-C8 112°; C6-C7-C8-N9 -65°; C7-C8-N9-H20 179°    4.42